**Bond dissociation enthalpy by substituent (calculated, gas phase, 298.15 K, from a machine-learned potential, ±0.02 eV)**

substituent,molecule,product,bond dissociation enthalpy (eV)
dimethylamino,C=CCNC(=O)c1cccc(N(C)C)c1,C=CCNC(=O)c1c[c]cc(N(C)C)c1 + [H],4.870
tert-butyl,C=CCNC(=O)c1cccc(C(C)(C)C)c1,C=CCNC(=O)c1c[c]cc(C(C)(C)C)c1 + [H],4.878
isopropyl,C=CCNC(=O)c1cccc(C(C)C)c1,C=CCNC(=O)c1c[c]cc(C(C)C)c1 + [H],4.884
ethyl,C=CCNC(=O)c1cccc(CC)c1,C=CCNC(=O)c1c[c]cc(CC)c1 + [H],4.885
methyl,C=CCNC(=O)c1cccc(C)c1,C=CCNC(=O)c1c[c]cc(C)c1 + [H],4.885
cyclopropyl,C=CCNC(=O)c1cccc(C2CC2)c1,C=CCNC(=O)c1c[c]cc(C2CC2)c1 + [H],4.886
hydroxymethyl,C=CCNC(=O)c1cccc(CO)c1,C=CCNC(=O)c1c[c]cc(CO)c1 + [H],4.889
phenyl,C=CCNC(=O)c1cccc(-c2ccccc2)c1,C=CCNC(=O)c1c[c]cc(-c2ccccc2)c1 + [H],4.890
hydroxy,C=CCNC(=O)c1cccc(O)c1,C=CCNC(=O)c1c[c]cc(O)c1 + [H],4.895
mercapto,C=CCNC(=O)c1cccc(S)c1,C=CCNC(=O)c1c[c]cc(S)c1 + [H],4.895
acetamido,C=CCNC(=O)c1cccc(NC(C)=O)c1,C=CCNC(=O)c1c[c]cc(NC(C)=O)c1 + [H],4.896
bromo,C=CCNC(=O)c1cccc(Br)c1,C=CCNC(=O)c1c[c]cc(Br)c1 + [H],4.897
carbamoyl,C=CCNC(=O)c1cccc(C(N)=O)c1,C=CCNC(=O)c1c[c]cc(C(N)=O)c1 + [H],4.900
acetyl,C=CCNC(=O)c1cccc(C(C)=O)c1,C=CCNC(=O)c1c[c]cc(C(C)=O)c1 + [H],4.901
ethynyl,C#Cc1cccc(C(=O)NCC=C)c1,C#Cc1c[c]cc(C(=O)NCC=C)c1 + [H],4.901
methoxycarbonyl,C=CCNC(=O)c1cccc(C(=O)OC)c1,C=CCNC(=O)c1c[c]cc(C(=O)OC)c1 + [H],4.904
fluoro,C=CCNC(=O)c1cccc(F)c1,C=CCNC(=O)c1c[c]cc(F)c1 + [H],4.907
formyl,C=CCNC(=O)c1cccc(C=O)c1,C=CCNC(=O)c1c[c]cc(C=O)c1 + [H],4.909
methylsulfonyl,C=CCNC(=O)c1cccc(S(C)(=O)=O)c1,C=CCNC(=O)c1c[c]cc(S(C)(=O)=O)c1 + [H],4.914
cyano,C=CCNC(=O)c1cccc(C#N)c1,C=CCNC(=O)c1c[c]cc(C#N)c1 + [H],4.922

substituent,molecule,product,bond dissociation enthalpy (eV)
mercapto,CC(CS)OS(C)(=O)=O,C[C](CS)OS(C)(=O)=O + [H],4.233
methylsulfonyl,CC(CS(C)(=O)=O)OS(C)(=O)=O,C[C](CS(C)(=O)=O)OS(C)(=O)=O + [H],4.253
H,CC(C)OS(C)(=O)=O,C[C](C)OS(C)(=O)=O + [H],4.284
cyclopropyl,CC(CC1CC1)OS(C)(=O)=O,C[C](CC1CC1)OS(C)(=O)=O + [H],4.300
aminomethyl,CC(CCN)OS(C)(=O)=O,C[C](CCN)OS(C)(=O)=O + [H],4.314
benzyl,CC(CCc1ccccc1)OS(C)(=O)=O,C[C](CCc1ccccc1)OS(C)(=O)=O + [H],4.318
ethynyl,C#CCC(C)OS(C)(=O)=O,C#CC[C](C)OS(C)(=O)=O + [H],4.320
carboxy,CC(CC(=O)O)OS(C)(=O)=O,C[C](CC(=O)O)OS(C)(=O)=O + [H],4.346

substituent,molecule,product,bond dissociation enthalpy (eV)
formyl,C#CCNCC=O,C#CCN[CH]C=O + [H],3.290
vinyl,C#CCNCC=C,C#CCN[CH]C=C + [H],3.446
carboxy,C#CCNCC(=O)O,C#CCN[CH]C(=O)O + [H],3.511
methoxycarbonyl,C#CCNCC(=O)OC,C#CCN[CH]C(=O)OC + [H],3.517
ethynyl,C#CCNCC#C,C#C[CH]NCC#C + [H],3.544
phenyl,C#CCNCc1ccccc1,C#CCN[CH]c1ccccc1 + [H],3.569
cyano,C#CCNCC#N,C#CCN[CH]C#N + [H],3.630
carbamoyl,C#CCNCC(N)=O,C#CCN[CH]C(N)=O + [H],3.802
methylthio,C#CCNCSC,C#CCN[CH]SC + [H],3.928
dimethylamino,C#CCNCN(C)C,C#CCN[CH]N(C)C + [H],4.014
trifluoromethyl,C#CCNCC(F)(F)F,C#CCN[CH]C(F)(F)F + [H],4.023
hydroxymethyl,C#CCNCCO,C#CCN[CH]CO + [H],4.027
methyl,C#CCNCC,C#CCN[CH]C + [H],4.028
cyclopropyl,C#CCNCC1CC1,C#CCN[CH]C1CC1 + [H],4.028
amino,C#CCNCN,C#CCN[CH]N + [H],4.031
isopropyl,C#CCNCC(C)C,C#CCN[CH]C(C)C + [H],4.046
hydroxy,C#CCNCO,C#CCN[CH]O + [H],4.152
chloro,C#CCNCCl,C#CCN[CH]Cl + [H],4.194
bromo,C#CCNCBr,C#CCN[CH]Br + [H],4.234
acetoxy,C#CCNCOC(C)=O,C#CCN[CH]OC(C)=O + [H],4.254